Geometry and vibrations, computed (gas phase, Å, at the energy minimum)

C#C[C@@]1(Br)C[C@@H]2C[C@@H](S(N)(=O)=O)CC[C@H]21, C10H14BrNO2S:

Harmonic vibrations (cm^-1): 46, 53, 70, 108, 121, 142, 187, 208, 242, 258, 269, 299, 308, 357, 384, 395, 420, 439, 464, 494, 516, 530, 600, 627, 648, 662, 665, 694, 788, 799, 839, 853, 863, 899, 951, 957, 963, 993, 1028, 1064, 1083, 1091, 1118, 1143, 1165, 1168, 1186, 1206, 1219, 1242, 1253, 1289, 1300, 1315, 1321, 1348, 1362, 1375, 1396, 1424, 1442, 1489, 1493, 1500, 1507, 1594, 2172, 3019, 3034, 3037, 3056, 3069, 3070, 3080, 3096, 3105, 3116, 3154, 3463, 3536, 3647
Zero-point energy: 609 kJ/mol
Entropy at 298.15 K (vibrations below 60 cm^-1 counted as 60): 514.0 J/(mol K)
Rotational constants (GHz): 1.054, 0.202, 0.196

29
C10H14BrNO2S
H 3.024 3.189 -1.753
H -0.685 -0.915 -1.910
H -1.674 1.367 -1.559
H -1.753 0.345 4.201
H 1.417 -2.105 -2.089
Br 0.829 -0.199 -4.278
O 0.399 1.310 2.003
H -0.404 1.701 -0.372
H -2.438 0.813 0.792
C 0.079 -1.642 0.527
H -1.720 -1.411 1.705
H -1.623 1.772 3.329
C 1.149 0.042 -2.365
C -0.088 -0.119 -1.454
O 0.331 -0.747 3.408
C -1.016 -0.764 1.179
N -1.648 0.764 3.289
H -0.425 -2.445 -0.018
C -0.992 0.912 -0.840
S -0.308 0.180 2.525
C 0.847 -0.769 -0.435
C 1.754 -1.185 -1.613
C 2.489 2.290 -1.938
C 1.886 1.270 -2.159
C -1.813 0.136 0.209
H 2.831 -1.190 -1.477
H 0.693 -2.097 1.302
H 1.356 0.025 0.116
H -2.497 -0.529 -0.324

C#C[C@@]1(Br)C[C@@H]2C[C@H](S(N)(=O)=O)CC[C@H]21, C10H14BrNO2S:

Harmonic vibrations (cm^-1): 42, 53, 101, 107, 116, 139, 171, 208, 225, 245, 260, 302, 321, 359, 382, 393, 427, 436, 448, 474, 506, 532, 568, 606, 647, 655, 662, 737, 795, 804, 846, 863, 867, 924, 942, 963, 984, 998, 1027, 1058, 1089, 1090, 1117, 1138, 1162, 1172, 1191, 1206, 1237, 1246, 1264, 1277, 1293, 1305, 1322, 1341, 1355, 1378, 1403, 1416, 1432, 1491, 1498, 1504, 1510, 1594, 2169, 3025, 3034, 3036, 3043, 3046, 3051, 3082, 3099, 3114, 3115, 3155, 3461, 3536, 3648
Zero-point energy: 609 kJ/mol
Entropy at 298.15 K (vibrations below 60 cm^-1 counted as 60): 514.9 J/(mol K)
Rotational constants (GHz): 1.028, 0.177, 0.172

29
C10H14BrNO2S
C -1.455 2.499 -1.883
H 0.301 1.747 -0.065
C 1.368 -0.084 0.193
C 0.753 1.313 -2.115
Br -1.506 0.628 -3.945
H -1.513 -1.118 1.921
C -0.802 1.256 -2.236
O 0.355 -1.858 3.560
H 0.933 -3.692 2.000
O 2.569 -1.035 2.763
C -1.983 3.530 -1.548
H -2.642 -0.516 -0.262
C -1.713 -0.033 0.043
H 1.195 0.531 -2.729
C -0.945 -0.960 1.006
H -0.516 -0.740 -1.580
H 1.223 2.272 -2.310
H -0.824 -1.933 0.524
H 0.341 0.461 2.006
H 1.609 -0.990 -0.368
H -2.454 4.441 -1.272
C 0.545 0.858 -0.654
S 1.264 -1.555 2.500
H 2.295 0.354 0.561
H 2.429 -3.141 1.475
C 0.452 -0.432 1.382
H -1.968 0.910 0.530
C -0.765 0.211 -1.098
N 1.451 -2.924 1.599

C#C[C@@]1(Br)C[C@@H]2CCC[C@@]2(C)C[C@H]1C, C13H19Br:

Harmonic vibrations (cm^-1): 70, 102, 125, 138, 149, 171, 212, 217, 234, 243, 255, 284, 323, 352, 372, 400, 418, 444, 465, 523, 600, 612, 649, 651, 653, 676, 730, 781, 831, 864, 871, 908, 912, 934, 966, 984, 1004, 1014, 1020, 1058, 1066, 1098, 1119, 1136, 1149, 1158, 1177, 1204, 1223, 1250, 1256, 1277, 1289, 1312, 1313, 1331, 1337, 1350, 1368, 1378, 1381, 1414, 1415, 1421, 1481, 1490, 1492, 1499, 1502, 1510, 1515, 1518, 1523, 2164, 3000, 3014, 3036, 3039, 3042, 3050, 3052, 3057, 3066, 3067, 3086, 3096, 3105, 3108, 3116, 3116, 3124, 3131, 3460
Zero-point energy: 760 kJ/mol
Entropy at 298.15 K (vibrations below 60 cm^-1 counted as 60): 489.7 J/(mol K)
Rotational constants (GHz): 0.941, 0.335, 0.327

33
C13H19Br
H -2.006 -2.009 -0.695
H 0.702 0.169 -3.776
C 0.556 -1.117 3.004
C 1.555 1.334 1.722
C 0.020 0.829 -0.819
H -2.303 -0.571 -1.664
C 2.735 1.583 1.737
C 0.319 -1.238 0.510
C -0.417 1.243 -2.220
H 0.254 -0.623 3.925
Br -0.730 1.933 3.184
C 0.258 -1.138 -2.078
H 1.115 0.880 -0.795
C -0.492 1.605 0.378
C -0.121 -0.503 1.788
H 0.289 -2.171 3.077
H -0.122 -2.114 -2.383
H -2.354 -0.474 0.090
C 0.135 1.015 1.653
C -1.834 -0.933 -0.749
H 1.343 -1.219 -1.986
H 1.640 -1.047 2.915
C -0.113 -0.015 -3.079
H 1.408 -1.165 0.422
H -0.235 2.662 0.316
H 0.077 -2.297 0.628
H 0.115 2.125 -2.572
H 3.771 1.812 1.765
H -1.482 1.480 -2.237
H -1.577 1.533 0.457
H -1.202 -0.609 1.901
H -0.980 -0.294 -3.675
C -0.326 -0.664 -0.744

C#C[C@@]1(Br)C[C@@H]2CCC[C@]2(C)C[C@@H]1C, C13H19Br:

Harmonic vibrations (cm^-1): 55, 99, 122, 133, 151, 174, 178, 216, 235, 256, 269, 319, 326, 354, 391, 399, 418, 444, 490, 510, 555, 570, 616, 650, 654, 673, 746, 780, 827, 860, 873, 908, 919, 940, 960, 983, 1014, 1026, 1048, 1055, 1072, 1088, 1103, 1109, 1157, 1187, 1192, 1203, 1208, 1254, 1275, 1278, 1296, 1312, 1321, 1341, 1344, 1359, 1362, 1384, 1393, 1402, 1412, 1416, 1475, 1483, 1496, 1500, 1502, 1505, 1509, 1510, 1519, 2167, 2995, 3015, 3022, 3024, 3028, 3042, 3042, 3047, 3063, 3066, 3086, 3089, 3098, 3100, 3103, 3118, 3122, 3127, 3461
Zero-point energy: 760 kJ/mol
Entropy at 298.15 K (vibrations below 60 cm^-1 counted as 60): 490.5 J/(mol K)
Rotational constants (GHz): 0.811, 0.431, 0.370

33
C13H19Br
H 2.111 0.769 1.419
C 1.690 -1.804 -1.889
C -1.007 0.055 -0.760
C 0.184 1.559 0.874
C 0.174 -1.977 -1.674
H 1.783 0.339 -1.610
C 1.183 -0.748 0.174
H -0.216 3.627 3.944
Br 1.035 2.731 -0.492
H 1.600 -1.608 0.710
H -1.143 -1.549 1.546
H -2.214 2.930 0.763
H -0.096 -3.029 -1.577
H -1.996 -0.264 -1.103
H -1.804 2.668 -0.935
H 2.222 -2.670 -1.491
H -0.538 0.566 -1.605
C 1.115 0.384 1.197
C -0.103 3.044 3.064
C 2.053 -0.567 -1.070
C -2.137 2.178 -0.021
H 3.115 -0.503 -0.830
H -0.388 -1.583 -2.522
H -0.379 -2.963 0.826
C 0.034 2.399 2.055
H -1.603 0.548 1.241
C -0.187 -1.186 -0.387
H 0.726 -0.027 2.134
C -0.950 -2.061 0.602
H -1.911 -2.367 0.186
H -3.129 1.763 -0.199
C -1.181 1.062 0.370
H 1.957 -1.715 -2.941